Interaction energies of C=CN(C)CN and fluoroform (FC(F)F), N···C (computed, isolated molecules, molecules kept rigid in the shapes that they have in contact, zero with the same shapes far apart, from a machine-learned potential, ±0.4 kJ/mol)

| distance (Å) | energy (kJ/mol) |
| --- | --- |
| 2.72 | -7 |
| 2.92 | -17 |
| 3.12 | -19 |
| 3.32 | -18 |
| 3.52 | -15 |
| 3.82 | -12 |
| 4.12 | -9 |
| 4.62 | -5 |
| 5.12 | -3 |
| 6.12 | -2 |
| 7.12 | -1 |
| 9.12 | 0 |